Bond dissociation enthalpies, calculated (gas phase, 298.15 K, some bonds left out, from a machine-learned potential, ±0.02 eV)

CC(=O)CNC(=O)NCO

bond	radicals formed	bond dissociation enthalpy (eV)
C-C	acetyl radical, C[C]=O + [CH2]NC(=O)NCO	3.421
C-H	CC(=O)[CH]NC(=O)NCO + hydrogen atom, [H]	3.509
C-C	methyl radical, [CH3] + O=[C]CNC(=O)NCO	3.774
C-N	[CH2]C(C)=O + [NH]C(=O)NCO	3.814
C-O	[CH2]NC(=O)NCC(C)=O + hydroxyl radical, [OH]	4.090
C-N	CC(=O)CNC([NH])=O + [CH2]O	4.105
C-H	CC(=O)CNC(=O)N[CH]O + hydrogen atom, [H]	4.109
C-N	CC(=O)CN[C]=O + [NH]CO	4.207
C-N	CC(=O)C[NH] + O=[C]NCO	4.238
C-H	[CH2]C(=O)CNC(=O)NCO + hydrogen atom, [H]	4.267
N-H	CC(=O)CNC(=O)[N]CO + hydrogen atom, [H]	4.545
N-H	CC(=O)C[N]C(=O)NCO + hydrogen atom, [H]	4.592
O-H	CC(=O)CNC(=O)NC[O] + hydrogen atom, [H]	4.681

N=C(Cc1ccco1)c1ccc([N+](=O)[O-])cc1

bond	radicals formed	bond dissociation enthalpy (eV)
C-C	N=[C]c1ccc([N+](=O)[O-])cc1 + [CH2]c1ccco1	3.159
C-H	N=C([CH]c1ccco1)c1ccc([N+](=O)[O-])cc1 + hydrogen atom, [H]	3.492
N-H	[N]=C(Cc1ccco1)c1ccc([N+](=O)[O-])cc1 + hydrogen atom, [H]	4.032
C-C	[CH2]C(=N)c1ccc([N+](=O)[O-])cc1 + [c]1ccco1	4.481
C-C	N=[C]Cc1ccco1 + O=[N+]([O-])c1cc[c]cc1	4.537
C-H	N=C(Cc1ccco1)c1[c]cc([N+](=O)[O-])cc1 + hydrogen atom, [H]	4.856
C-H	N=C(Cc1ccco1)c1c[c]c([N+](=O)[O-])cc1 + hydrogen atom, [H]	5.001
C-H	N=C(Cc1[c]cco1)c1ccc([N+](=O)[O-])cc1 + hydrogen atom, [H]	5.208
C-H	N=C(Cc1cc[c]o1)c1ccc([N+](=O)[O-])cc1 + hydrogen atom, [H]	5.209
C-H	N=C(Cc1c[c]co1)c1ccc([N+](=O)[O-])cc1 + hydrogen atom, [H]	5.211

NC(=O)c1cccc(S(=O)(=O)NCCl)c1

bond	radicals formed	bond dissociation enthalpy (eV)
N-S	NC(=O)c1cccc([S](=O)=O)c1 + [NH]CCl	3.221
C-Cl	[CH2]NS(=O)(=O)c1cccc(C(N)=O)c1 + chlorine atom, [Cl]	3.484
C-S	NC(=O)c1c[c]ccc1 + O=[S](=O)NCCl	3.724
C-N	[NH]S(=O)(=O)c1cccc(C(N)=O)c1 + [CH2]Cl	3.854
C-H	NC(=O)c1cccc(S(=O)(=O)N[CH]Cl)c1 + hydrogen atom, [H]	4.166
C-N	amino radical, [NH2] + O=[C]c1cccc(S(=O)(=O)NCCl)c1	4.309
C-C	N[C]=O + O=S(=O)(NCCl)c1c[c]ccc1	4.378
N-H	NC(=O)c1cccc(S(=O)(=O)[N]CCl)c1 + hydrogen atom, [H]	4.568
N-H	[NH]C(=O)c1cccc(S(=O)(=O)NCCl)c1 + hydrogen atom, [H]	4.825
C-H	NC(=O)c1[c]c(S(=O)(=O)NCCl)ccc1 + hydrogen atom, [H]	4.865
C-H	NC(=O)c1c[c]cc(S(=O)(=O)NCCl)c1 + hydrogen atom, [H]	4.921
C-H	NC(=O)c1cc[c]c(S(=O)(=O)NCCl)c1 + hydrogen atom, [H]	4.964
C-H	NC(=O)c1[c]ccc(S(=O)(=O)NCCl)c1 + hydrogen atom, [H]	5.010

O=CC1CCOCC1

bond	radicals formed	bond dissociation enthalpy (eV)
C-C	formyl radical, [CH]=O + [CH]1CCOCC1	3.578
C-H	O=C[C]1CCOCC1 + hydrogen atom, [H]	3.757
C-H	O=[C]C1CCOCC1 + hydrogen atom, [H]	3.873
C-H	O=CC1C[CH]OCC1 + hydrogen atom, [H]	4.165
C-H	O=CC1[CH]COCC1 + hydrogen atom, [H]	4.361